# Bond strengths, computed (isolated molecules, 298.15 K, ±2 kJ/mol)

## NCOC(=O)C(O)C=O

| bond | radicals formed | bond dissociation enthalpy (kJ/mol) |
| --- | --- | --- |
| O-H | NCOC(=O)C([O])C=O + hydrogen atom, [H] | 459.5 |
| N-H | [NH]COC(=O)C(O)C=O + hydrogen atom, [H] | 435.5 |
| C-O | NC[O] + O=[C]C(O)C=O | 415.6 |
| C-H | N[CH]OC(=O)C(O)C=O + hydrogen atom, [H] | 407.6 |
| C-N | amino radical, [NH2] + [CH2]OC(=O)C(O)C=O | 384.2 |
| C-H | NCOC(=O)C(O)[C]=O + hydrogen atom, [H] | 378.0 |
| C-O | [CH2]N + [O]C(=O)C(O)C=O | 375.2 |
| C-O | NCOC(=O)[CH]C=O + hydroxyl radical, [OH] | 369.9 |
| C-H | NCOC(=O)[C](O)C=O + hydrogen atom, [H] | 318.4 |
| C-C | NCO[C]=O + O=C[CH]O | 289.1 |
| C-C | NCOC(=O)[CH]O + formyl radical, [CH]=O | 277.2 |

## OB(O)C1CN=NN1

| bond | radicals formed | bond dissociation enthalpy (kJ/mol) |
| --- | --- | --- |
| B-O | hydroxyl radical, [OH] + O[B]C1CN=NN1 | 634.1 |
| O-H | [O]B(O)C1CN=NN1 + hydrogen atom, [H] | 486.2 |
| C-B | O[B]O + [CH]1CN=NN1 | 396.8 |
| N-H | OB(O)C1CN=N[N]1 + hydrogen atom, [H] | 381.1 |
| C-H | OB(O)C1[CH]N=NN1 + hydrogen atom, [H] | 343.7 |
| C-H | OB(O)[C]1CN=NN1 + hydrogen atom, [H] | 342.8 |